Conformers (calculated, isolated molecules, atoms numbered as in the SMILES, hydrogens last, machine-learned potential, ±0.4 kJ/mol)

**CC(C)C1(/C=C/NS(=O)(=O)c2ncccn2)CC1**

conformer,shape,ΔE (kJ/mol)
1,C1-C2-C4-C5 -65°; C2-C4-C5-C6 111°; C5-C6-N7-S8 133°; C6-N7-S8-O9 50°; N7-S8-C11-N12 142°,0.0
2,C1-C2-C4-C5 59°; C2-C4-C5-C6 112°; C5-C6-N7-S8 -140°; C6-N7-S8-O9 -179°; N7-S8-C11-N12 36°,2.1
3,C1-C2-C4-C5 58°; C2-C4-C5-C6 112°; C5-C6-N7-S8 34°; C6-N7-S8-O9 166°; N7-S8-C11-N12 48°,3.0
4,C1-C2-C4-C5 -58°; C2-C4-C5-C6 -111°; C5-C6-N7-S8 -45°; C6-N7-S8-O9 61°; N7-S8-C11-N12 -39°,3.4
5,C1-C2-C4-C5 166°; C2-C4-C5-C6 118°; C5-C6-N7-S8 134°; C6-N7-S8-O9 50°; N7-S8-C11-N12 142°,7.1

**CC(C)C1(/C=C\NS(=O)(=O)c2ncccn2)CC1**

conformer,shape,ΔE (kJ/mol)
1,C1-C2-C4-C5 -67°; C2-C4-C5-C6 97°; C5-C6-N7-S8 156°; C6-N7-S8-O9 42°; N7-S8-C11-N12 -31°,0.0
2,C1-C2-C4-C5 -68°; C2-C4-C5-C6 98°; C5-C6-N7-S8 -171°; C6-N7-S8-O9 -171°; N7-S8-C11-N12 179°,4.2
3,C1-C2-C4-C5 -169°; C2-C4-C5-C6 89°; C5-C6-N7-S8 -154°; C6-N7-S8-O9 -175°; N7-S8-C11-N12 -146°,8.9

**CC(C)[C@@]1(/C=N/c2nccs2)CCC[C@@]2(C#N)CCCOC[C@H]21**

conformer,shape,ΔE (kJ/mol)
1,C1-C2-C4-C5 -53°; C2-C4-C5-N6 103°; C5-N6-C7-N8 30°; C2 on C4 equatorial; C5 on C4 axial; C16 on C15 axial; C18 on C15 equatorial; C22 on C23 axial,0.0
2,C1-C2-C4-C5 -48°; C2-C4-C5-N6 -82°; C5-N6-C7-N8 -27°; C2 on C4 equatorial; C5 on C4 axial; C16 on C15 axial; C18 on C15 equatorial; C22 on C23 axial,4.7
3,C1-C2-C4-C5 -55°; C2-C4-C5-N6 101°; C5-N6-C7-N8 30°; C2 on C4 equatorial; C5 on C4 axial; C16 on C15 axial; C18 on C15 equatorial; C22 on C23 axial,12.1
4,C1-C2-C4-C5 -51°; C2-C4-C5-N6 -80°; C5-N6-C7-N8 -23°; C2 on C4 equatorial; C5 on C4 axial; C16 on C15 axial; C18 on C15 equatorial; C22 on C23 axial,15.1